# Enthalpies of isomers (computed, isolated molecules, 298.15 K, from a machine-learned potential, ±0.2 kcal/mol)

## C8H12N2O3

isomer: ΔH relative to the lowest isomer listed (kcal/mol)
- C=C(CO/C=C\C(N)=O)NC(C)=O: 0.0
- C=C(CO/C=C/C(N)=O)NC(C)=O: 0.6

## C9H18O2S

- C[C@@H]1CCCCS[C@H]1OCCO: 0.0
- C[C@@H]1CCCCS[C@@H]1OCCO: 1.6

## C12H21NS2

- N[C@@H]1C[C@@H]2CCCS[C@@]23CCCS[C@@H]3C1: 0.0
- N[C@@H]1C[C@@H]2CCCS[C@]23CCCS[C@@H]3C1: 0.4
- N[C@@H]1C[C@H]2CCCS[C@@]23CCCS[C@H]3C1: 8.0
- N[C@@H]1C[C@@H]2CCCS[C@]23CCCS[C@H]3C1: 10.0